Bond strengths (computed, gas phase, 298.15 K, some bonds left out, machine-learned potential, ±0.5 kcal/mol)

**CC(=O)C(O)(O)CBr**

bond: radicals formed; bond dissociation enthalpy (kcal/mol)
C-C: methyl radical, [CH3] + O=[C]C(O)(O)CBr; 89.3
C-O: CC(=O)[C](O)CBr + hydroxyl radical, [OH]; 82.3
C-C: CC(=O)[C](O)O + [CH2]Br; 70.5
C-Br: [CH2]C(O)(O)C(C)=O + bromine atom, [Br]; 71.0
C-H: [CH2]C(=O)C(O)(O)CBr + hydrogen atom, [H]; 96.8
C-H: CC(=O)C(O)(O)[CH]Br + hydrogen atom, [H]; 100.3

**CC(=O)C(O)(O)CC(F)F**

C-C: methyl radical, [CH3] + O=[C]C(O)(O)CC(F)F; 88.2
C-C: acetyl radical, C[C]=O + O[C](O)CC(F)F; 80.2
C-O: CC(=O)[C](O)CC(F)F + hydroxyl radical, [OH]; 83.3
C-C: CC(=O)[C](O)O + [CH2]C(F)F; 73.4
C-C: [CH2]C(O)(O)C(C)=O + F[CH]F; 96.5
C-F: CC(=O)C(O)(O)C[CH]F + fluorine atom, [F]; 120.9
C-H: [CH2]C(=O)C(O)(O)CC(F)F + hydrogen atom, [H]; 96.6
O-H: CC(=O)C([O])(O)CC(F)F + hydrogen atom, [H]; 106.6
C-H: CC(=O)C(O)(O)[CH]C(F)F + hydrogen atom, [H]; 103.3
C-H: CC(=O)C(O)(O)C[C](F)F + hydrogen atom, [H]; 102.8

**CC(=O)C(O)(O)CS(C)=O**

C-C: methyl radical, [CH3] + CS(=O)CC(O)(O)[C]=O; 86.3
C-C: acetyl radical, C[C]=O + CS(=O)C[C](O)O; 76.8
C-O: CC(=O)[C](O)CS(C)=O + hydroxyl radical, [OH]; 81.8
C-C: CC(=O)[C](O)O + [CH2]S(C)=O; 72.6
C-S: [CH2]C(O)(O)C(C)=O + C[S]=O; 56.3
C-S: CC(=O)C(O)(O)C[S]=O + methyl radical, [CH3]; 56.1
C-H: [CH2]C(=O)C(O)(O)CS(C)=O + hydrogen atom, [H]; 96.1
O-H: CC(=O)C([O])(O)CS(C)=O + hydrogen atom, [H]; 104.9
C-H: CC(=O)C(O)(O)[CH]S(C)=O + hydrogen atom, [H]; 100.8
C-H: [CH2]S(=O)CC(O)(O)C(C)=O + hydrogen atom, [H]; 102.1

**CC(=O)CC(O)(O)CNC(C)=O**

C-C: methyl radical, [CH3] + CC(=O)NCC(O)(O)C[C]=O; 86.4
C-C: acetyl radical, C[C]=O + [CH2]C(O)(O)CNC(C)=O; 86.5
C-C: [CH2]C(C)=O + CC(=O)NC[C](O)O; 83.4
C-O: CC(=O)C[C](O)CNC(C)=O + hydroxyl radical, [OH]; 97.2
C-C: CC(=O)C[C](O)O + [CH2]NC(C)=O; 83.5
C-N: [CH2]C(O)(O)CC(C)=O + CC([NH])=O; 99.6
C-N: CC(=O)CC(O)(O)C[NH] + acetyl radical, C[C]=O; 98.5
C-C: CC(=O)CC(O)(O)CN[C]=O + methyl radical, [CH3]; 88.9
C-H: [CH2]C(=O)CC(O)(O)CNC(C)=O + hydrogen atom, [H]; 96.3
C-H: CC(=O)[CH]C(O)(O)CNC(C)=O + hydrogen atom, [H]; 93.8
O-H: CC(=O)CC([O])(O)CNC(C)=O + hydrogen atom, [H]; 106.8
C-H: CC(=O)CC(O)(O)[CH]NC(C)=O + hydrogen atom, [H]; 96.6
N-H: CC(=O)CC(O)(O)C[N]C(C)=O + hydrogen atom, [H]; 109.0
C-H: [CH2]C(=O)NCC(O)(O)CC(C)=O + hydrogen atom, [H]; 98.5

**CC(=O)CC(O)(O)C[SiH3]**

C-C: methyl radical, [CH3] + O=[C]CC(O)(O)C[SiH3]; 86.6
C-C: acetyl radical, C[C]=O + [CH2]C(O)(O)C[SiH3]; 87.3
C-C: [CH2]C(C)=O + O[C](O)C[SiH3]; 86.3
C-O: CC(=O)C[C](O)C[SiH3] + hydroxyl radical, [OH]; 99.0
C-C: CC(=O)C[C](O)O + [CH2][SiH3]; 85.1
C-Si: [CH2]C(O)(O)CC(C)=O + [SiH3]; 88.0
C-H: [CH2]C(=O)CC(O)(O)C[SiH3] + hydrogen atom, [H]; 96.4
C-H: CC(=O)[CH]C(O)(O)C[SiH3] + hydrogen atom, [H]; 96.2
O-H: CC(=O)CC([O])(O)C[SiH3] + hydrogen atom, [H]; 108.2
C-H: CC(=O)CC(O)(O)[CH][SiH3] + hydrogen atom, [H]; 98.8
Si-H: CC(=O)CC(O)(O)C[SiH2] + hydrogen atom, [H]; 92.6

**CC(=O)CCC(O)(O)B(O)O**

C-C: methyl radical, [CH3] + O=[C]CCC(O)(O)B(O)O; 88.5
C-C: acetyl radical, C[C]=O + [CH2]CC(O)(O)B(O)O; 86.6
C-C: [CH2]C(C)=O + [CH2]C(O)(O)B(O)O; 87.7
C-C: [CH2]CC(C)=O + OB(O)[C](O)O; 76.8
C-O: CC(=O)CC[C](O)B(O)O + hydroxyl radical, [OH]; 85.1
C-B: CC(=O)CC[C](O)O + O[B]O; 95.5
B-O: CC(=O)CCC(O)(O)[B]O + hydroxyl radical, [OH]; 152.4
C-H: [CH2]C(=O)CCC(O)(O)B(O)O + hydrogen atom, [H]; 98.3
C-H: CC(=O)[CH]CC(O)(O)B(O)O + hydrogen atom, [H]; 92.0
C-H: CC(=O)C[CH]C(O)(O)B(O)O + hydrogen atom, [H]; 99.5
O-H: CC(=O)CCC([O])(O)B(O)O + hydrogen atom, [H]; 98.5
O-H: CC(=O)CCC(O)(O)B([O])O + hydrogen atom, [H]; 114.7

**CC(=O)CCC(O)(O)NC(C)=O**

C-C: methyl radical, [CH3] + CC(=O)NC(O)(O)CC[C]=O; 86.9
C-C: acetyl radical, C[C]=O + [CH2]CC(O)(O)NC(C)=O; 87.3
C-C: [CH2]C(C)=O + [CH2]C(O)(O)NC(C)=O; 91.0
C-C: [CH2]CC(C)=O + CC(=O)N[C](O)O; 91.2
C-O: CC(=O)CC[C](O)NC(C)=O + hydroxyl radical, [OH]; 98.0
C-N: CC(=O)CC[C](O)O + CC([NH])=O; 100.7
C-N: CC(=O)CCC([NH])(O)O + acetyl radical, C[C]=O; 101.9
C-C: CC(=O)CCC(O)(O)N[C]=O + methyl radical, [CH3]; 91.5
C-H: [CH2]C(=O)CCC(O)(O)NC(C)=O + hydrogen atom, [H]; 96.5
C-H: CC(=O)[CH]CC(O)(O)NC(C)=O + hydrogen atom, [H]; 92.0
C-H: CC(=O)C[CH]C(O)(O)NC(C)=O + hydrogen atom, [H]; 101.9
O-H: CC(=O)CCC([O])(O)NC(C)=O + hydrogen atom, [H]; 111.2
N-H: CC(=O)CCC(O)(O)[N]C(C)=O + hydrogen atom, [H]; 113.6
C-H: [CH2]C(=O)NC(O)(O)CCC(C)=O + hydrogen atom, [H]; 98.3

**CC(=O)NC(C)(O)O**

C-C: methyl radical, [CH3] + CC(O)(O)N[C]=O; 90.1
C-N: acetyl radical, C[C]=O + CC([NH])(O)O; 99.1
C-N: CC([NH])=O + C[C](O)O; 100.3
C-C: CC(=O)N[C](O)O + methyl radical, [CH3]; 87.6
C-O: C[C](O)NC(C)=O + hydroxyl radical, [OH]; 98.0
C-H: [CH2]C(=O)NC(C)(O)O + hydrogen atom, [H]; 98.5
C-H: [CH2]C(O)(O)NC(C)=O + hydrogen atom, [H]; 104.5
O-H: CC(=O)NC(C)([O])O + hydrogen atom, [H]; 111.3